## Calculated geometry (gas phase, Å, at the energy minimum)

### CCOc1ncc(O[C@H](CCO)OC)cn1, C10H16N2O4

32
CCOc1ncc(O[C@H](CCO)OC)cn1
C -2.2404 0.2985 1.4532
C -0.2110 0.5882 0.2105
C -3.6008 0.8211 1.0576
N 0.6568 -0.8881 -1.4469
O -3.7522 -0.5531 -0.8696
C 5.1099 -1.1342 -2.5207
H -1.0966 -0.3204 4.4216
O -2.1711 0.3194 2.8371
H -4.8000 1.2300 -0.6652
H 6.1273 -0.7774 -2.3677
H -3.6848 1.8422 1.4306
H 4.4193 -0.5547 -0.5519
N 2.1233 0.5657 -0.2562
H -3.0568 1.4056 -0.9345
H -4.3575 0.2123 1.5504
H 5.0826 -2.2033 -2.3218
H -1.3562 -0.7772 -1.0103
O -1.2425 1.1631 0.8978
H 1.2698 1.8161 1.1569
O 2.8574 -0.9118 -1.8560
H 4.1763 0.6757 -1.7861
H -0.1109 0.3296 3.0955
H -3.9807 -0.5891 -1.7996
C -0.3727 -0.3912 -0.7687
C 4.1696 -0.3979 -1.6009
C -3.8215 0.8041 -0.4360
C 1.8536 -0.3812 -1.1491
C -0.9870 -0.2704 3.3432
H -2.0631 -0.7149 1.0794
H -0.8546 -1.2795 2.9431
C 1.0784 1.0418 0.4247
H 4.8359 -0.9690 -3.5604

Rotational constants (GHz): 1.084, 0.240, 0.211

### COC(=O)[C@@H]1C[C@H](C#N)C1, C7H9NO2

19
COC(=O)[C@@H]1C[C@H](C#N)C1
H -0.6326 2.8389 3.1667
C -0.3463 -1.4832 -1.7089
H -0.8846 -2.2539 0.3519
C 0.2225 0.7581 0.8750
C -0.1016 0.0398 -1.5874
C -0.2262 -1.5650 -0.1684
C -0.5595 -0.0552 -0.1128
H -0.6554 0.6933 -2.2545
O 1.4247 0.7454 0.9578
H 0.8042 2.9916 2.1156
C 0.1330 2.3019 2.6199
O -0.5698 1.5033 1.6582
H 0.8082 -1.7281 0.1261
H -1.3659 -1.6881 -2.0306
C 0.5756 -2.2678 -2.5152
H 0.9626 0.2610 -1.6316
H 0.7102 1.6661 3.2856
H -1.6255 0.1246 -0.0021
N 1.3263 -2.8825 -3.1454

Rotational constants (GHz): 4.477, 0.601, 0.579

### COC(=O)[C@@H]1C[C@@H](C#N)C1, C7H9NO2

19
COC(=O)[C@@H]1C[C@@H](C#N)C1
H 2.1867 -0.4268 -0.3872
C 0.0521 0.4000 1.0349
H -1.5385 1.9480 3.3562
C 0.2263 0.6836 -0.4291
C 0.3669 -1.2220 -1.4481
H -0.0114 1.0483 3.5789
N 0.6108 -2.2869 -3.8192
C -0.9427 1.1070 3.0224
H 1.7841 0.3785 -1.9303
O 0.4686 -0.5796 1.6034
H 0.3184 -1.9908 -0.6810
C 0.5041 -1.8357 -2.7592
H -1.6775 -0.5139 -0.7843
H -1.4883 0.1750 3.1423
O -0.6760 1.3513 1.6349
H -1.0016 0.3121 -2.2070
C -0.7634 -0.1781 -1.2667
H 0.1967 1.7535 -0.6083
C 1.3848 -0.1232 -1.0524

Rotational constants (GHz): 4.594, 0.627, 0.613

### COC#CCc1ccc(OC)cc1, C11H12O2

25
COC#CCc1ccc(OC)cc1
C 1.6224 2.2555 -0.0236
H 2.5572 0.9738 1.3278
C 0.1005 4.6277 -1.8307
O 0.8378 4.5700 -0.5999
C 2.0539 0.9101 0.3595
H 2.7997 0.5463 -0.3484
C -1.9703 -4.1939 0.4316
H -1.1790 -4.6558 1.0248
C 0.1278 -2.3756 0.1793
C 1.1356 -1.4154 0.0736
C 0.9257 -0.0960 0.4458
H -2.9081 -4.7056 0.6193
H -1.7191 -4.2715 -0.6278
C 1.2403 3.3627 -0.3029
C -0.3346 0.2599 0.9324
C -1.3454 -0.6776 1.0451
H 0.7281 4.2929 -2.6541
O -2.1759 -2.8486 0.8113
H 2.1018 -1.7139 -0.3135
H -0.7862 4.0010 -1.7606
H 0.3297 -3.3906 -0.1259
C -1.1188 -2.0030 0.6685
H -0.5226 1.2874 1.2132
H -0.1781 5.6667 -1.9639
H -2.3224 -0.4066 1.4191

Rotational constants (GHz): 2.010, 0.301, 0.278